Distorted molecules: computed positions (Å) and forces (eV/Å, ±0.009); atoms in the order of the SMILES, hydrogens last

## C#CC[C@@H](O)[C@H](O)c1ccc(OC)cc1

Energy above the relaxed shape: 4.34 eV

atom x y z Fx Fy Fz
C1 2.73 3.25 -2.51 6.29 10.29 -3.03
C2 2.26 2.31 -2.08 -4.02 -6.20 1.92
C3 1.44 1.16 -1.89 -0.16 -3.76 2.02
C4 -0.14 1.45 -1.79 4.91 -0.15 -6.16
O5 -0.47 2.06 -3.17 -1.17 -1.73 1.98
C6 -0.96 0.26 -1.72 5.15 -5.83 0.31
O7 -2.18 0.55 -1.82 -4.93 -5.88 7.69
C8 -0.71 -0.48 -0.32 1.66 -1.44 -5.39
C9 -1.14 0.05 0.78 -2.99 -0.37 4.97
C10 -1.05 -0.71 2.06 1.28 1.93 -1.62
C11 -0.13 -1.72 2.10 0.80 -3.08 0.41
O12 0.22 -2.51 3.30 -0.45 2.06 -3.56
C13 -0.36 -1.95 4.43 -2.48 1.29 -1.69
C14 0.40 -2.29 0.87 -1.83 1.77 1.20
C15 0.00 -1.73 -0.33 1.36 0.82 0.56
H16 3.41 4.22 -2.69 -2.24 -2.95 0.33
H17 1.76 0.30 -2.67 -1.21 2.02 1.56
H18 1.77 0.68 -0.85 -0.74 0.78 -1.85
H19 -0.32 2.10 -1.05 -0.76 2.31 2.44
H20 0.07 2.80 -3.39 0.82 0.69 0.37
H21 -0.72 -0.59 -2.58 0.37 2.02 1.83
H22 -2.38 1.11 -2.39 -2.31 7.66 -7.89
H23 -1.93 0.82 0.76 0.75 0.16 0.02
H24 -1.44 -0.23 2.93 -0.32 -0.10 0.38
H25 -0.02 -0.92 4.60 -0.37 -0.04 -0.11
H26 0.01 -2.53 5.17 0.73 -1.78 2.83
H27 -1.51 -2.05 4.33 1.71 0.42 0.53
H28 1.00 -3.15 0.94 0.70 -0.93 -0.02
H29 0.49 -2.09 -1.23 -0.58 0.01 -0.02

## [O-]/[O+]=C\OC(F)(F)F

Energy above the relaxed shape: 2.66 eV

atom x y z Fx Fy Fz
O1 -2.09 -1.92 -0.24 0.91 0.27 0.29
O2 -0.79 -2.00 0.33 -1.62 -2.01 0.20
C3 -0.08 -1.02 0.41 -2.42 3.09 -2.65
O4 -0.50 0.16 -0.19 3.18 -1.05 3.03
C5 0.66 1.13 -0.08 -14.69 5.29 4.64
F6 -0.19 2.24 -0.72 2.44 -1.44 2.15
F7 1.41 0.87 -0.90 9.61 -2.50 -6.12
F8 0.95 1.53 1.18 0.45 -1.36 -2.60
H9 0.89 -1.14 0.71 2.13 -0.29 1.05

## O=C(/C=C\CCO)Cc1ccco1

Energy above the relaxed shape: 0.67 eV

atom x y z Fx Fy Fz
O1 1.29 1.55 0.64 -1.21 -0.83 0.14
C2 0.47 0.64 0.81 2.12 -0.59 -0.76
C3 0.59 -0.69 0.09 1.49 2.38 -2.63
C4 1.16 -0.84 -1.16 -0.73 -0.13 0.95
C5 1.80 0.22 -2.04 1.44 1.23 2.96
C6 3.39 0.23 -1.79 -1.97 -1.49 0.20
O7 3.71 0.48 -0.45 1.01 -0.84 -0.59
C8 -0.58 0.74 1.88 -1.84 0.76 -2.46
C9 -1.89 0.15 1.40 0.89 0.65 0.97
C10 -2.67 -0.86 1.85 0.60 -1.27 1.60
C11 -3.80 -0.93 1.01 -0.28 0.94 -1.49
C12 -3.59 0.08 0.07 -2.89 -2.17 0.53
O13 -2.49 0.73 0.34 1.53 1.32 -0.64
H14 0.09 -1.51 0.47 -0.86 -1.48 1.02
H15 1.15 -1.87 -1.57 0.01 0.84 0.29
H16 1.46 1.25 -1.76 0.04 -1.07 -0.28
H17 1.63 0.05 -3.05 -0.37 -0.43 -1.62
H18 3.80 0.97 -2.43 0.52 0.76 -0.74
H19 3.76 -0.77 -2.09 0.10 0.64 0.31
H20 3.03 1.02 -0.08 -0.91 0.69 0.48
H21 -0.26 0.19 2.69 0.65 -0.90 1.76
H22 -0.66 1.80 2.08 -0.15 0.04 0.42
H23 -2.42 -1.51 2.71 -0.33 0.64 -0.85
H24 -4.65 -1.61 1.07 0.34 0.26 -0.07
H25 -4.25 0.39 -0.75 0.78 0.06 0.49

## CCCC(=O)[C@@H](O)C(=O)OC

Energy above the relaxed shape: 9.24 eV

atom x y z Fx Fy Fz
C1 -0.10 -0.94 3.42 -0.25 2.16 2.12
C2 -0.85 0.01 2.39 -2.45 -8.44 1.98
C3 -0.20 0.29 1.18 6.54 5.11 -1.68
C4 0.31 -0.65 0.11 -5.19 -7.86 5.23
O5 -0.14 -1.93 0.28 2.00 5.42 -1.08
C6 1.16 -0.41 -0.96 5.01 2.98 0.25
O7 1.48 -1.55 -1.63 6.88 11.23 -6.43
C8 0.61 0.88 -1.78 4.68 -20.85 1.34
O9 0.66 1.83 -1.39 2.41 26.71 10.10
O10 -0.01 0.39 -2.61 -7.74 -7.30 -14.22
C11 -0.55 1.09 -3.76 -1.68 6.85 3.65
H12 0.74 -0.32 3.82 -0.87 -0.52 0.39
H13 -0.68 -1.54 4.27 0.64 2.03 -1.68
H14 0.40 -1.69 2.96 1.40 -2.42 -2.00
H15 -1.53 -0.81 1.88 -0.31 1.37 1.58
H16 -1.38 0.62 3.05 -0.80 1.93 -0.43
H17 0.89 0.93 1.51 -2.73 -1.12 -1.29
H18 -0.82 0.98 0.65 -0.17 1.16 -0.59
H19 2.15 0.14 -0.40 -2.06 -1.55 -1.37
H20 1.10 -2.18 -1.31 -6.78 -10.94 5.85
H21 0.07 2.07 -4.06 -0.69 -2.89 0.26
H22 -1.44 1.75 -3.21 1.68 -1.64 -1.55
H23 -1.08 0.59 -4.53 0.49 -1.42 -0.43